**Conformers of N#Cc1ccc([C@H](F)Cc2ccncc2)cc1 (calculated, gas phase, atoms numbered as in the SMILES, hydrogens last, machine-learned potential, ±0.1 kcal/mol)**

conformer	shape	relative energy (kcal/mol)
1	C5-C6-C7-F8 -149°; C6-C7-C9-C10 -65°; C7-C9-C10-C11 -79°	0.00
2	C5-C6-C7-F8 -147°; C6-C7-C9-C10 -63°; C7-C9-C10-C11 100°	0.01
3	C5-C6-C7-F8 25°; C6-C7-C9-C10 55°; C7-C9-C10-C11 -97°	0.06
4	C5-C6-C7-F8 -149°; C6-C7-C9-C10 -176°; C7-C9-C10-C11 -81°	1.00
5	C5-C6-C7-F8 -71°; C6-C7-C9-C10 -64°; C7-C9-C10-C11 -17°	3.44